## Heats of reaction, computed (isolated molecules, 298.15 K, ±2 to 5 kJ/mol)

| reaction | type | heat of reaction (kJ/mol) |
| --- | --- | --- |
| CC(C)C1CC(CN)C(=O)O1 + ClCl → CC(C)C1CC(C(N)Cl)C(=O)O1 + Cl | chlorination of a saturated carbon | -146 |
| CC(C)C1CC(CN)C(=O)O1 + C → CC + CCC1CC(CN)C(=O)O1 | exchange of groups with methane | 16 |
| CC(C)C1CC(CN)C(=O)O1 + C → CC1CC(C(C)C)OC1=O + CN | exchange of groups with methane | 23 |
| CC(C)C1CC(CN)C(=O)O1 + ClCl → CC(C)(Cl)C1CC(CN)C(=O)O1 + Cl | chlorination of a saturated carbon | -137 |
| O=[N+]([O-])c1cccc([N+](=O)[O-])c1 + ClCl → O=[N+]([O-])c1cccc([N+](=O)[O-])c1Cl + Cl | chlorination of the aromatic ring | -64 |
| O=[N+]([O-])c1cccc([N+](=O)[O-])c1 + O[N+](=O)[O-] → O=[N+]([O-])c1ccc([N+](=O)[O-])c([N+](=O)[O-])c1 + O | nitration of the aromatic ring with nitric acid | -70 |
| O=[N+]([O-])c1cccc([N+](=O)[O-])c1 + ClCl → O=[N+]([O-])c1cc(Cl)cc([N+](=O)[O-])c1 + Cl | chlorination of the aromatic ring | -111 |
| O=[N+]([O-])c1cccc([N+](=O)[O-])c1 + O[N+](=O)[O-] → O=[N+]([O-])c1cccc([N+](=O)[O-])c1[N+](=O)[O-] + O | nitration of the aromatic ring with nitric acid | -46 |
| COC(=O)C1CC(F)CO1 + ClCl → O=C(OCCl)C1CC(F)CO1 + Cl | chlorination of a saturated carbon | -120 |
| COC(=O)C1CC(F)CO1 + O → CO + O=C(O)C1CC(F)CO1 | hydrolysis of the C(=O)-O bond | 17 |
| COC(=O)C1CC(F)CO1 + ClCl → COC(=O)C1OCC(F)C1Cl + Cl | chlorination of a saturated carbon | -112 |
| COC(=O)C1CC(F)CO1 + C → CC1CC(F)CO1 + COC=O | exchange of groups with methane | 20 |
| CP(C)NC(=O)Nc1ccccc1 + O → CP(C)NC(=O)O + Nc1ccccc1 | hydrolysis of the C(=O)-N bond | 4 |
| CP(C)NC(=O)Nc1ccccc1 + ClCl → CP(CCl)NC(=O)Nc1ccccc1 + Cl | chlorination of a saturated carbon | -111 |
| CP(C)NC(=O)Nc1ccccc1 + O[N+](=O)[O-] → CP(C)NC(=O)Nc1cccc([N+](=O)[O-])c1 + O | nitration of the aromatic ring with nitric acid | -130 |
| CP(C)NC(=O)Nc1ccccc1 + O[N+](=O)[O-] → CP(C)NC(=O)Nc1ccccc1[N+](=O)[O-] + O | nitration of the aromatic ring with nitric acid | -126 |
| OCC1CCC(c2ccccc2)CC1 + O[N+](=O)[O-] → O=[N+]([O-])c1cccc(C2CCC(CO)CC2)c1 + O | nitration of the aromatic ring with nitric acid | -131 |
| OCC1CCC(c2ccccc2)CC1 + O[N+](=O)[O-] → O=[N+]([O-])c1ccccc1C1CCC(CO)CC1 + O | nitration of the aromatic ring with nitric acid | -117 |
| OCC1CCC(c2ccccc2)CC1 + C → CC1CCC(c2ccccc2)CC1 + CO | exchange of groups with methane | 22 |
| OCC1CCC(c2ccccc2)CC1 → C=C1CCC(c2ccccc2)CC1 + O | loss of water | 28 |
| CC(C(F)(F)F)S(=O)(=O)c1cnc(OC(F)(F)F)[nH]1 + ClCl → CC(Cl)(C(F)(F)F)S(=O)(=O)c1cnc(OC(F)(F)F)[nH]1 + Cl | chlorination of a saturated carbon | -97 |
| CC(C(F)(F)F)S(=O)(=O)c1cnc(OC(F)(F)F)[nH]1 + ClCl → CC(C(F)(F)F)S(=O)(=O)c1[nH]c(OC(F)(F)F)nc1Cl + Cl | chlorination of the aromatic ring | -110 |
| CC(C(F)(F)F)S(=O)(=O)c1cnc(OC(F)(F)F)[nH]1 + O[N+](=O)[O-] → CC(C(F)(F)F)S(=O)(=O)c1[nH]c(OC(F)(F)F)nc1[N+](=O)[O-] + O | nitration of the aromatic ring with nitric acid | -98 |
| CC(C(F)(F)F)S(=O)(=O)c1cnc(OC(F)(F)F)[nH]1 + ClCl → O=S(=O)(c1cnc(OC(F)(F)F)[nH]1)C(CCl)C(F)(F)F + Cl | chlorination of a saturated carbon | -94 |
| C#Cc1ncccc1C=C + O → C#Cc1ncccc1CCO | addition of water to the C=C bond | -34 |
| C#Cc1ncccc1C=C + O[N+](=O)[O-] → C#Cc1nc([N+](=O)[O-])ccc1C=C + O | nitration of the aromatic ring with nitric acid | -118 |
| C#Cc1ncccc1C=C + C → C#C + C=Cc1cccnc1C | exchange of groups with methane | 23 |
| C#Cc1ncccc1C=C + C → C#Cc1ncccc1C + C=C | exchange of groups with methane | 24 |
| CC(C)C1CNC1=O + C → CC1CNC1=O + CCC | exchange of groups with methane | 21 |
| CC(C)C1CNC1=O + ClCl → CC(C)(Cl)C1CNC1=O + Cl | chlorination of a saturated carbon | -140 |
| CC(C)C1CNC1=O + ClCl → CC(CCl)C1CNC1=O + Cl | chlorination of a saturated carbon | -120 |
| COC(=O)C1CC(C=O)CCC1=O + ClCl → COC(=O)C1CC(Cl)(C=O)CCC1=O + Cl | chlorination of a saturated carbon | -129 |
| COC(=O)C1CC(C=O)CCC1=O + CO → COC(=O)C1CC(C=O)CCC1(O)OC | addition of methanol to the carbonyl group | -60 |
| COC(=O)C1CC(C=O)CCC1=O + [H][H] → COC(=O)C1CC(C=O)CCC1O | hydrogenation of the C=O bond | -80 |
| COC(=O)C1CC(C=O)CCC1=O + O → COC(=O)C1CC(C=O)CCC1(O)O | hydration of the carbonyl group | -47 |
| OCc1cccc(C2CC2)c1 + ClCl → OCc1cc(C2CC2)ccc1Cl + Cl | chlorination of the aromatic ring | -125 |
| OCc1cccc(C2CC2)c1 + [H][H] → CC(C)c1cccc(CO)c1 | opening of the three-membered ring with hydrogen | -153 |
| OCc1cccc(C2CC2)c1 + O[N+](=O)[O-] → O=[N+]([O-])c1cc(CO)cc(C2CC2)c1 + O | nitration of the aromatic ring with nitric acid | -130 |
| OCc1cccc(C2CC2)c1 + C → CO + Cc1cccc(C2CC2)c1 | exchange of groups with methane | 20 |
| Cc1ccc(CC(=O)c2ccco2)cc1 + ClCl → Cc1ccc(C(Cl)C(=O)c2ccco2)cc1 + Cl | chlorination of a saturated carbon | -109 |
| Cc1ccc(CC(=O)c2ccco2)cc1 + O[N+](=O)[O-] → Cc1ccc(CC(=O)c2ccco2)cc1[N+](=O)[O-] + O | nitration of the aromatic ring with nitric acid | -119 |
| Cc1ccc(CC(=O)c2ccco2)cc1 + O[N+](=O)[O-] → Cc1ccc(CC(=O)c2ccc([N+](=O)[O-])o2)cc1 + O | nitration of the aromatic ring with nitric acid | -104 |
| Cc1ccc(CC(=O)c2ccco2)cc1 + ClCl → Cc1ccc(CC(=O)c2cc(Cl)co2)cc1 + Cl | chlorination of the aromatic ring | -107 |